Calculated isomers (isolated molecules, 298.15 K, from a machine-learned potential, ±1.2 kJ/mol)

**C16H29BF2O2S**

| isomer | enthalpy above the lowest of these (kJ/mol) |
| --- | --- |
| CC(C)(C)[C@H]1CCCC[C@@]2(C(F)(F)B(O)O)CCCSC[C@@H]12 | 0.0 |
| CC(C)(C)[C@H]1CCCC[C@]2(C(F)(F)B(O)O)CCCSC[C@H]12 | 27.8 |
| CC(C)(C)[C@H]1CCCC[C@@]2(C(F)(F)B(O)O)CCCSC[C@H]12 | 41.8 |
| CC(C)(C)[C@H]1CCCC[C@]2(C(F)(F)B(O)O)CCCSC[C@@H]12 | 42.1 |

**C7H17N5O**

| isomer | enthalpy above the lowest of these (kJ/mol) |
| --- | --- |
| NN[C@]12CN[C@H](NO)[C@H]1CCCN2 | 0.0 |
| NN[C@]12CN[C@@H](NO)[C@H]1CCCN2 | 13.0 |
| NN[C@]12CN[C@H](NO)[C@@H]1CCCN2 | 17.4 |
| NN[C@]12CN[C@@H](NO)[C@@H]1CCCN2 | 23.8 |